**Computed conformers of CP(C)[C@@H]1NCCC[C@@H]1/C=N/O (isolated molecules, atoms numbered as in the SMILES, hydrogens last, from a machine-learned potential, ±0.1 kcal/mol)**

| conformer | shape | energy above the lowest (kcal/mol) |
| --- | --- | --- |
| 1 | C1-P2-C4-N5 -177°; C8-C9-C10-N11 112°; C10-N11-O12-H29 -179°; P2 on C4 equatorial; C10 on C9 axial | 0.00 |
| 2 | C1-P2-C4-N5 -174°; C8-C9-C10-N11 1°; C10-N11-O12-H29 180°; P2 on C4 equatorial; C10 on C9 axial | 0.41 |
| 3 | C1-P2-C4-N5 -64°; C8-C9-C10-N11 -17°; C10-N11-O12-H29 -179°; P2 on C4 equatorial; C10 on C9 axial | 0.63 |
| 4 | C1-P2-C4-N5 -145°; C8-C9-C10-N11 133°; C10-N11-O12-H29 179°; P2 on C4 axial; C10 on C9 equatorial | 1.83 |
| 5 | C1-P2-C4-N5 62°; C8-C9-C10-N11 112°; C10-N11-O12-H29 180°; P2 on C4 equatorial; C10 on C9 axial | 3.24 |